# Reaction thermochemistry (calculated, gas phase, 298.15 K, from a machine-learned potential, ±2 kJ/mol)

reaction: heat of reaction (kJ/mol)
N#CC1=CC(F)C1 + hydrogen bromide, Br ⇌ N#CC1(Br)CC(F)C1: -70.8